Computed conformers (isolated molecules, atoms numbered as in the SMILES, hydrogens last, machine-learned potential, ±0.1 kcal/mol):

**COC(=O)C[SiH2]Br**

conformer	shape	ΔE (kcal/mol)
1	C1-O2-C3-O4 2°; O2-C3-C5-Si6 107°; C3-C5-Si6-Br7 -56°	0.00
2	C1-O2-C3-O4 -1°; O2-C3-C5-Si6 -64°; C3-C5-Si6-Br7 -46°	0.19
3	C1-O2-C3-O4 0°; O2-C3-C5-Si6 180°; C3-C5-Si6-Br7 -180°	0.29
4	C1-O2-C3-O4 180°; O2-C3-C5-Si6 -180°; C3-C5-Si6-Br7 180°	6.79

**COC(=O)C(=O)CC(=O)c1ccccc1**

conformer	shape	ΔE (kcal/mol)
1	C1-O2-C3-O4 2°; O2-C3-C5-O6 -24°; C3-C5-C7-C8 -65°; C5-C7-C8-O9 -4°; C7-C8-C10-C11 1°	0.00
2	C1-O2-C3-O4 2°; O2-C3-C5-O6 -20°; C3-C5-C7-C8 -67°; C5-C7-C8-O9 -5°; C7-C8-C10-C11 179°	0.02

**CS(=O)(=O)[C@H](CF)C(=O)NCCl**

conformer	shape	ΔE (kcal/mol)
1	C1-S2-C5-C6 76°; S2-C5-C6-F7 -61°; S2-C5-C8-O9 135°; C5-C8-N10-C11 171°; C8-N10-C11-Cl12 -86°; hydrogen bond N10-H···O3 2.00 Å	0.00
2	C1-S2-C5-C6 -61°; S2-C5-C6-F7 70°; S2-C5-C8-O9 136°; C5-C8-N10-C11 -176°; C8-N10-C11-Cl12 93°; hydrogen bond N10-H···O4 1.98 Å	1.26
3	C1-S2-C5-C6 176°; S2-C5-C6-F7 178°; S2-C5-C8-O9 -120°; C5-C8-N10-C11 -171°; C8-N10-C11-Cl12 82°; hydrogen bond N10-H···O3 2.11 Å	1.58
4	C1-S2-C5-C6 173°; S2-C5-C6-F7 75°; S2-C5-C8-O9 -127°; C5-C8-N10-C11 -172°; C8-N10-C11-Cl12 83°; hydrogen bond N10-H···O4 2.03 Å	2.91

**CC(=O)NCOC(=O)/C=C/[C@H]1CO1**

conformer	shape	ΔE (kcal/mol)
1	C1-C2-N4-C5 177°; C2-N4-C5-O6 -93°; N4-C5-O6-C7 -68°; C5-O6-C7-O8 2°; O6-C7-C9-C10 180°	0.00
2	C1-C2-N4-C5 176°; C2-N4-C5-O6 -93°; N4-C5-O6-C7 -69°; C5-O6-C7-O8 1°; O6-C7-C9-C10 178°	0.01
3	C1-C2-N4-C5 -177°; C2-N4-C5-O6 92°; N4-C5-O6-C7 68°; C5-O6-C7-O8 -1°; O6-C7-C9-C10 179°	0.03
4	C1-C2-N4-C5 -173°; C2-N4-C5-O6 89°; N4-C5-O6-C7 69°; C5-O6-C7-O8 -1°; O6-C7-C9-C10 1°	0.23
5	C1-C2-N4-C5 177°; C2-N4-C5-O6 -90°; N4-C5-O6-C7 -69°; C5-O6-C7-O8 0°; O6-C7-C9-C10 -2°	0.24

**C1C[C@H]2CNCO[C@H]2O1**

conformer	shape	ΔE (kcal/mol)
1	C2 on C3 axial; O9 on C8 equatorial	0.00
2	differs in other angles	3.93
3	C2 on C3 equatorial; O9 on C8 axial	4.09
4	differs in other angles	4.58
5	differs in other angles	5.69

**C1C[C@H]2CNCO[C@@H]2O1**

conformer	shape	ΔE (kcal/mol)
1	C2 on C3 equatorial; O9 on C8 equatorial	0.00
2	C2 on C3 equatorial; O9 on C8 equatorial	3.73